Bonds broken and formed (computed, isolated molecules, 298.15 K, bond dissociation enthalpies in kcal/mol, ±0.5 kcal/mol)

CC(CC#N)C1CC1 + ClCl → Cl + N#CCC(CCl)C1CC1; broken H-C in CC(CC#N)C1CC1 102.3, Cl-Cl in ClCl 57.8; formed H-Cl in Cl 103.0, C-Cl in N#CCC(CCl)C1CC1 85.7; ΔH 160.1 - 188.7 = -28.6 kcal/mol

CC(CC#N)Cc1ccccc1 + N → CC(N)CC#N + Cc1ccccc1; broken C-C in CC(CC#N)Cc1ccccc1 79.2, N-H in N 107.2; formed C-N in CC(N)CC#N 88.1, C-H in Cc1ccccc1 89.5; ΔH 186.4 - 177.6 = 8.8 kcal/mol